Isomers, calculated (isolated molecules, 298.15 K)

C17H18BrN (±1.2 kJ/mol):

| isomer | relative enthalpy (kJ/mol) |
| --- | --- |
| C[C@@H](c1cncc(Br)c1)[C@H]1CCc2ccccc2C1 | 1 |
| C[C@@H](c1cncc(Br)c1)[C@@H]1CCc2ccccc2C1 | 0 |

C6H9N (±1.4 kJ/mol):

| isomer | relative enthalpy (kJ/mol) |
| --- | --- |
| C#CC[C@@H]1C[C@@H]1N | 19 |
| C#C[C@@H]1C[C@@H]1CN | 17 |
| CC#C[C@@H]1C[C@H]1N | 0 |

C5H8N2O3S (±0.9 kJ/mol):

| isomer | relative enthalpy (kJ/mol) |
| --- | --- |
| CS(=O)(=O)/N=C\C=C/C(N)=O | 18 |
| CS(=O)(=O)/N=C\C=C\C(N)=O | 13 |
| CS(=O)(=O)/N=C/C=C\C(N)=O | 9 |
| CS(=O)(=O)/N=C/C=C/C(N)=O | 0 |

C4H6ClF3N2O (±2 kJ/mol):

| isomer | relative enthalpy (kJ/mol) |
| --- | --- |
| FC(F)(F)OC1(Cl)NCCN1 | 79 |
| N[C@@H](Cl)C(=O)NCC(F)(F)F | 0 |

C11H12N2 (±1 kJ/mol):

| isomer | relative enthalpy (kJ/mol) |
| --- | --- |
| N[C@H]1C=C[C@@H](c2ccncc2)C=C1 | 1 |
| N[C@H]1C=C[C@H](c2ccncc2)C=C1 | 0 |

C13H18NPS (±1.1 kJ/mol):

| isomer | relative enthalpy (kJ/mol) |
| --- | --- |
| C=C[C@@H](S/C=C\P(C)C)c1ccc(N)cc1 | 5 |
| C=C[C@@H](S/C=C/P(C)C)c1ccc(N)cc1 | 0 |

C12H12ClN3O2S (±1.2 kJ/mol):

| isomer | relative enthalpy (kJ/mol) |
| --- | --- |
| O=S(=O)(Nc1ccccc1)[C@@H]1c2cn[nH]c2C[C@@H]1Cl | 11 |
| O=S(=O)(Nc1ccccc1)[C@@H]1c2cn[nH]c2C[C@H]1Cl | 0 |

C11H12ClN (±1 kJ/mol):

| isomer | relative enthalpy (kJ/mol) |
| --- | --- |
| ClC/C=C(/c1ccncc1)C1CC1 | 1 |
| ClC/C=C(\c1ccncc1)C1CC1 | 0 |